Bonds broken and formed, calculated (isolated molecules, 298.15 K, bond dissociation enthalpies in kJ/mol, ±3 kJ/mol)

C=C(COC=CC(C)=O)CC(C)=O + [H][H] (hydrogen) -> CC=O (acetaldehyde) + C=COCC(=C)CC(C)=O: ΔH 5.7 kJ/mol
  broken: C-C in C=C(COC=CC(C)=O)CC(C)=O 416.2, H-H in [H][H] (hydrogen) 435.4
  formed: C-H in CC=O (acetaldehyde) 372.9, C-H in C=COCC(=C)CC(C)=O 473.0

C=C(COC=CC(C)C)Oc1ccccc1 + Cl (hydrogen chloride) -> C=C(Oc1ccccc1)C(Cl)OC=CC(C)C + [H][H] (hydrogen): ΔH 58.8 kJ/mol
  broken: C-H in C=C(COC=CC(C)C)Oc1ccccc1 359.4, Cl-H in Cl (hydrogen chloride) 431.1
  formed: C-Cl in C=C(Oc1ccccc1)C(Cl)OC=CC(C)C 296.3, H-H in [H][H] (hydrogen) 435.4